Calculated bond dissociation enthalpies of CP(C)n1ccnc1 (gas phase, 298.15 K, ±1.9 kJ/mol):

bond	radicals formed	bond dissociation enthalpy (kJ/mol)
C-P	[CH3] + C[P]n1ccnc1	308.6
N-P	C[P]C + C1=CN=C[N]1	311.1
C-H	[CH2]P(C)n1ccnc1 + [H]	411.6
C-H	CP(C)n1[c]ncc1 + [H]	486.5
C-H	CP(C)n1c[c]nc1 + [H]	489.2
C-H	CP(C)n1[c]cnc1 + [H]	499.9